Distorted molecules, calculated positions (Å), displacements from the relaxed shape (Å), forces (kcal/mol/Å, ±0.2) and work on the way back, half of force times distance (kcal/mol). Atoms in the order of the SMILES, hydrogens last

C=C/C=C\[C@@H](OC=C)[Si](C)(C)C:

Positions:
C1 -0.684 -3.634 -1.675
C2 -0.314 -2.239 -1.201
C3 -1.333 -1.337 -1.372
C4 -1.039 0.020 -0.920
C5 0.146 0.611 -0.314
O6 0.352 1.992 -0.746
C7 0.465 2.205 -2.028
C8 0.796 1.287 -3.044
Si9 0.295 0.419 1.588
C10 -1.183 1.586 2.122
C11 1.860 1.448 2.096
C12 0.311 -1.173 2.112
H13 -1.787 -3.968 -1.888
H14 -0.005 -4.438 -1.558
H15 0.780 -2.232 -0.959
H16 -2.435 -1.542 -1.595
H17 -1.922 0.684 -0.985
H18 1.079 -0.041 -0.686
H19 0.699 3.301 -2.286
H20 0.602 0.166 -2.997
H21 1.083 1.735 -4.051
H22 -1.203 2.427 1.617
H23 -2.249 1.095 1.888
H24 -1.247 1.760 3.202
H25 2.738 0.865 1.551
H26 1.923 2.403 1.541
H27 1.934 1.539 3.133
H28 0.110 -1.257 3.345
H29 1.028 -1.777 1.863
H30 -0.770 -1.793 1.855

Displacements:
C1 -0.027 0.002 -0.164
C2 0.048 0.126 0.004
C3 0.010 -0.043 -0.153
C4 0.065 0.032 -0.022
C5 -0.032 0.052 0.071
O6 0.032 0.058 0.028
C7 -0.148 0.032 0.049
C8 0.021 0.001 0.016
Si9 0.063 -0.156 0.066
C10 0.055 0.048 -0.015
C11 0.034 0.055 0.059
C12 0.138 0.018 -0.008
H13 -0.122 -0.043 -0.113
H14 -0.104 -0.031 -0.056
H15 0.122 -0.115 -0.022
H16 -0.089 0.026 -0.068
H17 -0.004 -0.019 -0.027
H18 0.038 -0.038 0.072
H19 -0.016 0.064 -0.040
H20 -0.052 -0.057 -0.067
H21 0.063 0.077 -0.009
H22 0.041 -0.115 -0.094
H23 -0.074 0.046 0.022
H24 -0.033 0.126 -0.022
H25 0.049 0.030 -0.121
H26 0.038 -0.001 -0.095
H27 0.033 0.087 0.010
H28 -0.062 -0.038 0.134
H29 -0.009 -0.016 0.086
H30 -0.045 -0.092 0.086

Forces:
C1 -27.4 81.5 38.9
C2 -5.0 -198.1 -65.4
C3 -7.0 144.0 55.8
C4 -79.2 -53.6 -32.1
C5 68.6 -37.2 -29.0
O6 -25.4 -22.1 57.2
C7 68.3 -1.8 -102.3
C8 -25.6 17.1 8.7
Si9 -19.3 182.2 -27.1
C10 -46.8 -148.5 54.1
C11 16.0 -44.2 -97.5
C12 -186.8 -82.7 129.4
H13 51.2 25.5 6.6
H14 16.3 -12.6 -1.1
H15 -32.1 24.3 -1.3
H16 48.2 -2.8 1.4
H17 15.2 -2.8 1.8
H18 -33.0 32.3 9.2
H19 -17.4 -38.1 15.7
H20 11.1 41.1 1.4
H21 -14.3 -16.3 35.7
H22 8.4 98.8 -56.8
H23 50.6 16.4 8.2
H24 6.0 3.5 -3.9
H25 -29.0 20.6 39.6
H26 -11.9 -5.9 14.6
H27 13.3 3.6 35.1
H28 24.2 11.9 -70.6
H29 95.8 -77.7 -29.4
H30 66.9 41.7 2.8

Work:
C1 2.7
C2 12.7
C3 7.4
C4 3.1
C5 3.1
O6 0.2
C7 7.6
C8 0.2
Si9 15.7
C10 5.3
C11 3.8
C12 14.2
H13 4.0
H14 0.6
H15 3.3
H16 2.2
H17 0.0
H18 0.9
H19 1.4
H20 1.5
H21 1.2
H22 2.8
H23 1.4
H24 -0.2
H25 2.8
H26 0.9
H27 -0.6
H28 5.7
H29 1.1
H30 3.3

Sum of the work: 108.6 kcal/mol. Energy above the relaxed shape: 113.5 kcal/mol

COC[C@@](N)(O)c1ccc([N+](=O)[O-])cc1:

Positions:
C1 -0.854 -3.978 0.937
O2 -1.409 -2.688 0.788
C3 -0.445 -1.743 0.370
C4 -1.162 -0.400 0.276
N5 -2.153 -0.496 -0.768
O6 -1.622 0.070 1.491
C7 -0.156 0.683 -0.060
C8 0.399 1.476 0.943
C9 1.358 2.432 0.633
C10 1.753 2.571 -0.687
N11 2.771 3.576 -1.020
O12 3.207 4.265 -0.110
O13 3.122 3.661 -2.188
C14 1.221 1.796 -1.705
C15 0.259 0.849 -1.382
H16 -0.441 -4.333 -0.009
H17 -0.065 -3.979 1.693
H18 -1.656 -4.640 1.250
H19 -0.031 -2.016 -0.604
H20 0.364 -1.670 1.103
H21 -2.746 -1.299 -0.594
H22 -2.735 0.332 -0.758
H23 -2.131 -0.898 1.862
H24 0.068 1.348 1.961
H25 1.796 3.060 1.392
H26 1.557 1.942 -2.719
H27 -0.186 0.241 -2.155

Displacements:
C1 0.000 0.000 0.000
O2 0.000 0.000 0.000
C3 0.000 0.000 0.000
C4 0.000 0.000 0.000
N5 0.000 0.000 0.000
O6 0.085 0.162 -0.062
C7 0.000 0.000 0.000
C8 0.000 0.000 0.000
C9 0.000 0.000 0.000
C10 0.000 0.000 0.000
N11 0.000 0.000 0.000
O12 0.000 0.000 0.000
O13 0.000 0.000 0.000
C14 0.000 0.000 0.000
C15 0.000 0.000 0.000
H16 0.000 0.000 0.000
H17 0.000 0.000 0.000
H18 0.000 0.000 0.000
H19 0.000 0.000 0.000
H20 0.000 0.000 0.000
H21 0.000 0.000 0.000
H22 0.000 0.000 0.000
H23 0.000 0.000 0.000
H24 0.000 0.000 0.000
H25 0.000 0.000 0.000
H26 0.000 0.000 0.000
H27 0.000 0.000 0.000

Forces:
C1 0.0 -1.0 1.2
O2 -0.7 2.0 0.6
C3 -3.6 1.2 5.3
C4 25.7 26.1 -28.7
N5 -2.9 -4.0 1.5
O6 -80.4 -126.4 67.1
C7 11.6 -3.1 -19.6
C8 3.2 1.8 -0.5
C9 -0.6 -0.3 0.3
C10 0.5 0.4 -0.6
N11 -0.7 -0.5 0.2
O12 0.3 0.1 0.1
O13 0.3 0.3 -0.3
C14 -0.5 -0.4 -1.2
C15 3.2 3.1 0.4
H16 0.1 0.1 -0.2
H17 -0.2 0.0 -0.2
H18 0.2 -0.1 0.2
H19 -0.5 0.9 0.0
H20 0.5 -0.2 0.2
H21 -0.4 0.0 -0.4
H22 0.2 0.4 0.1
H23 43.3 98.6 -24.6
H24 1.8 1.1 -0.6
H25 0.0 -0.1 -0.2
H26 0.1 0.2 0.0
H27 -0.2 -0.3 -0.1

Work:
C1 0.0
O2 0.0
C3 0.0
C4 0.0
N5 0.0
O6 15.7
C7 0.0
C8 0.0
C9 0.0
C10 0.0
N11 0.0
O12 0.0
O13 0.0
C14 0.0
C15 0.0
H16 0.0
H17 0.0
H18 0.0
H19 0.0
H20 0.0
H21 0.0
H22 0.0
H23 0.0
H24 0.0
H25 0.0
H26 0.0
H27 0.0

Sum of the work: 15.7 kcal/mol. Energy above the relaxed shape: 18.5 kcal/mol